## Computed vibrations of C[Si](C)(C)[C@@H]1C(=O)N[C@H]1C1CCC1, C10H19NOSi (isolated molecules, harmonic)

Vibrational wavenumbers, cm⁻¹: 40, 49, 58, 85, 103, 131, 149, 154, 166, 169, 175, 182, 217, 240, 265, 282, 357, 403, 509, 561, 587, 651, 667, 681, 694, 708, 713, 745, 763, 784, 795, 828, 867, 871, 886, 901, 922, 939, 947, 965, 1000, 1030, 1062, 1117, 1133, 1146, 1166, 1203, 1211, 1252, 1257, 1262, 1266, 1282, 1289, 1290, 1295, 1297, 1371, 1390, 1392, 1457, 1461, 1462, 1469, 1472, 1479, 1480, 1490, 1517, 1830, 3021, 3024, 3026, 3028, 3046, 3054, 3064, 3070, 3072, 3105, 3107, 3110, 3112, 3113, 3114, 3117, 3121, 3135, 3606
Zero-point energy: 171.7 kcal/mol
Entropy at 298.15 K (vibrations below 60 cm^-1 counted as 60): 534.5 J/(mol K)
Rotational constants (GHz): 1.148, 0.429, 0.378